**Computed vibrations of O=Cc1cc[nH]n1, C4H4N2O (isolated molecules, harmonic)**

Vibrational wavenumbers, cm⁻¹: 137, 204, 278, 508, 564, 652, 700, 761, 782, 888, 945, 994, 1017, 1071, 1104, 1213, 1313, 1369, 1431, 1481, 1510, 1562, 1756, 2976, 3271, 3292, 3675
Zero-point energy: 50.7 kcal/mol
Entropy at 298.15 K (vibrations below 60 cm^-1 counted as 60): 317.8 J/(mol K)
Rotational constants (GHz): 8.354, 2.058, 1.651